## Calculated geometry (isolated molecules, Å, at the energy minimum)

### O[C@H](c1ccncn1)c1ocnc1C(F)F, C9H7F2N3O2

23
O[C@H](c1ccncn1)c1ocnc1C(F)F
O -0.4458 -1.7955 1.0305
C -0.9179 -0.3477 -3.3044
N -1.4029 -0.2272 -2.0649
C 0.6962 0.7196 -1.4768
N 0.2876 0.0151 -3.7223
H -1.5798 -0.7861 -4.0386
C -0.5912 0.3042 -1.1569
C 0.5490 -0.2059 2.1571
H 0.4748 -3.3670 2.0172
N 1.0303 -1.4126 2.6492
O -2.5092 0.0720 0.2869
H -1.0268 1.4457 0.5915
C 0.4060 -2.2965 1.9504
F 2.0499 1.5622 1.8456
C 1.0762 1.0813 2.6748
C 1.0877 0.5537 -2.7935
H -2.7120 -0.2944 -0.5871
H 1.5033 0.9759 3.6685
C -0.3522 -0.4432 1.1750
H 1.3554 1.1462 -0.7339
F 0.1034 2.0276 2.7056
C -1.1538 0.4155 0.2516
H 2.0715 0.8572 -3.1255

Rotational constants (GHz): 0.851, 0.376, 0.341

### O[C@H](c1ccnnc1)c1cccc(CS[C@H]2CCCCN2)c1, C17H21N3OS

43
O[C@H](c1ccnnc1)c1cccc(CS[C@H]2CCCCN2)c1
H -0.4202 -2.2714 -1.0440
H 0.2160 -2.3414 3.1901
N 1.2034 1.9214 0.3629
C 2.9077 0.6097 -1.6258
H 2.3760 2.6661 -2.0450
H -2.4338 3.5005 -0.3831
C 0.7581 1.7129 -1.0086
H 2.4451 -0.3769 -1.7140
H -4.6182 -0.4094 -2.0305
C -0.3404 -2.2794 1.1184
C -3.3582 -1.2199 -0.4903
H 1.6573 -0.0562 0.7709
C -3.8371 -0.2011 -1.3130
C -2.3540 -0.9552 0.4331
C 0.5450 -2.4112 2.1649
H 4.0221 -0.0164 0.1165
H -3.7640 -2.2205 -0.5713
H -2.3313 -2.9893 1.0374
C 0.2056 -2.3770 -0.1660
H 2.6327 -2.7430 2.6133
C -1.8352 0.3375 0.5375
C 1.8955 1.6828 -2.0248
H -1.2308 2.8874 0.7664
H 3.7565 0.6254 -2.3101
C 2.1815 0.9024 0.7543
H 1.6275 2.8428 0.4186
C 3.3764 0.8089 -0.1879
H 2.4997 1.1133 1.7755
H 3.9614 1.7312 -0.1134
H -3.6631 1.8627 -1.8660
C -2.3028 1.3592 -0.2829
C 1.8842 -2.6305 1.8409
H 1.4981 1.4893 -3.0223
S -0.4256 2.9925 -1.4845
H -2.9307 -1.4955 2.7992
C -1.6907 2.7244 -0.2050
H -1.0444 0.5510 1.2478
O -2.0245 -1.7929 2.6939
C -1.8199 -2.0593 1.3137
N 2.3487 -2.7143 0.5988
H 0.2411 0.7482 -1.0333
N 1.4929 -2.5843 -0.4189
C -3.3074 1.0758 -1.2136

Rotational constants (GHz): 0.298, 0.282, 0.172

### O[C@H](c1ccnnc1)c1cccc(CS[C@@H]2CCCCN2)c1, C17H21N3OS

43
O[C@H](c1ccnnc1)c1cccc(CS[C@@H]2CCCCN2)c1
H -1.9428 -1.3080 0.0367
C 1.1389 -0.7392 -1.2677
C -1.2565 2.1881 0.6255
C -0.2724 -2.1656 1.0642
C 2.0420 1.4145 -2.1475
N 2.4489 -1.1460 -0.7790
H 0.6405 -0.2178 -0.4443
H -0.5478 -3.8733 -0.2192
H -4.1923 -0.7548 2.0966
C -2.8099 0.5613 1.7628
H 3.9780 0.5054 -2.4273
H 4.2439 -0.3277 -0.1196
H 0.1763 0.4978 -2.7521
H -1.2015 0.2517 3.9551
C -1.3748 -1.3252 0.9591
C 3.2707 0.0248 -0.4606
H -2.9001 1.1881 2.6569
H -3.1687 2.3900 -2.5425
C 3.4136 0.9957 -1.6279
C -2.4396 1.4406 0.5943
C -1.7054 -0.4463 1.9877
H 2.9012 -1.6898 -1.5079
C -2.6512 2.2989 -1.5974
C 0.4878 -2.1338 2.2343
C 0.1416 -1.2887 3.2815
O -4.0553 -0.0463 1.4643
H 3.9878 1.8706 -1.3178
H 1.3660 -2.7608 2.3121
H 2.7958 0.5326 0.3837
C -3.1700 1.5093 -0.5690
H 1.6141 -0.3523 -3.3242
H 2.1412 2.0455 -3.0310
C 0.1462 -3.0424 -0.0844
N -0.8069 2.9221 -0.3832
H 0.7380 -1.2737 4.1828
H 1.5287 2.0146 -1.3915
H 1.1372 -3.4476 0.1050
S 0.1465 -2.1899 -1.6869
C -0.9509 -0.4353 3.1566
N -1.5110 2.9748 -1.5197
H -0.6210 2.1822 1.5031
H -4.0938 0.9643 -0.6857
C 1.1870 0.1918 -2.4760

Rotational constants (GHz): 0.319, 0.248, 0.184

### O[C@H](c1ccnnc1)c1cccc2c1ccc1ccncc12, C18H13N3O

35
O[C@H](c1ccnnc1)c1cccc2c1ccc1ccncc12
H 1.1687 3.4707 1.0345
H -1.5694 -2.7736 -2.8741
H -0.4169 0.2493 -3.4673
N 0.4001 2.0191 4.5667
O -2.0073 -0.4806 -2.3803
H -1.2441 -1.3651 -0.2467
C -0.1508 0.8571 4.9799
C -0.6017 -0.1130 4.1187
N 1.5995 -3.8541 -2.4484
C 0.2895 -3.8603 -2.6753
C 0.4364 1.9720 -1.9013
C -0.2647 0.5668 -0.0559
H -1.4121 -1.7821 2.1488
C -0.9627 -0.8684 1.7833
C 0.1174 -1.5129 -2.4484
H -0.1356 -4.8384 -2.8542
C 0.5060 2.2113 3.2652
H 2.0595 -0.6700 -2.0027
C -0.5073 -2.7175 -2.6902
H 0.5281 2.1452 -2.9660
C 1.4937 -1.5688 -2.2127
H 0.9518 3.1537 2.9767
H -0.2233 0.7263 6.0510
C -0.4950 0.0932 2.7317
C 0.7985 2.7199 0.3539
C -0.8598 -0.6387 0.4516
N 2.2071 -2.6903 -2.2136
C 0.2098 1.5399 0.8558
C -0.1402 0.8024 -1.4526
C 0.0816 1.2940 2.2792
H 1.3635 3.8434 -1.3671
C -0.6181 -0.1947 -2.4854
H -1.0373 -1.0270 4.4986
H -2.4752 0.3571 -2.3551
C 0.9104 2.9344 -0.9985

Rotational constants (GHz): 0.528, 0.188, 0.163

### O[C@H](c1ccnnn1)[C@H]1C[C@@H]2COCC[C@H]2N1, C11H16N4O2

33
O[C@H](c1ccnnn1)[C@H]1C[C@@H]2COCC[C@H]2N1
C 1.9772 0.9627 1.6600
H 0.7798 -1.5211 -1.9597
C -1.4109 -0.2008 -1.5599
H -0.0969 1.1619 -0.0212
C -2.6384 0.5210 -1.0521
H 0.7509 -2.4890 -0.4800
H -1.0996 1.4826 -2.4334
C 3.1393 -1.2183 0.1294
H 2.0055 0.2421 -0.9101
H -3.5364 -1.0998 0.0742
C -3.6017 -0.0713 -0.2474
C 1.1151 -0.0786 0.9910
H -1.2181 -1.4792 0.1365
C -4.6413 0.7470 0.1217
H 4.0434 1.0269 2.3282
O -0.6086 0.6534 -2.3357
N -2.7571 1.7893 -1.4327
N -4.7265 2.0280 -0.2750
H 2.1110 1.8215 0.9978
N -3.7919 2.5278 -1.0457
H 2.9866 -2.0699 0.8075
O 3.9352 -0.2261 0.7643
C 3.3316 0.3070 1.9318
C -0.5931 -0.7617 -0.4014
H 3.7138 -1.5592 -0.7293
C 1.8090 -0.6122 -0.2554
H 0.9795 -0.9160 1.6897
C 0.7149 -1.4717 -0.8745
H 1.5424 1.3142 2.5966
H -1.7506 -1.0433 -2.1740
N -0.2160 0.3165 0.5331
H 3.2021 -0.4925 2.6732
H -5.4504 0.4088 0.7525

Rotational constants (GHz): 1.212, 0.234, 0.221

### O[C@H](c1ccnnn1)C1CCCCCC1, C11H17N3O

32
O[C@H](c1ccnnn1)C1CCCCCC1
H 0.0120 -0.0969 -1.9232
H -2.6385 0.8667 1.0380
C 3.2765 0.3135 -0.3747
N 4.1861 1.7668 1.2763
C -2.6664 0.7555 -1.0963
H -1.1874 1.9900 -2.0498
H -4.1148 0.1960 0.4009
C -2.5308 -1.2333 0.5433
H 0.8052 1.1396 -0.9673
N 3.3026 1.3267 2.1522
H 1.5308 -1.7105 -0.5226
H -1.2179 -1.7749 -1.0807
H 3.2726 -0.0903 -1.3768
H -0.8000 -2.4793 0.4666
H -0.2869 0.0878 1.1039
N 2.4115 0.4082 1.8238
H -3.2389 -1.9473 0.1172
H 4.9442 1.6659 -0.6214
C -0.0788 0.4988 -1.0079
C -1.2911 1.4200 -1.1238
H -1.2551 2.1498 -0.3098
C 4.1835 1.2679 0.0349
O 1.2904 -2.0336 1.4528
H 1.3613 -1.4999 2.2530
C -1.1449 -1.5628 -0.0104
H -2.7308 -0.0240 -1.8611
C -0.0884 -0.4678 0.1795
H -3.4029 1.5127 -1.3702
H -2.5348 -1.4073 1.6212
C 2.3729 -0.0995 0.5873
C 1.2897 -1.1264 0.3690
C -3.0309 0.1879 0.2762

Rotational constants (GHz): 1.178, 0.348, 0.311